**Computed heats of reaction (gas phase, 298.15 K, ±3 kJ/mol)**

reaction,type,heat of reaction (kJ/mol),Gibbs energy of reaction (kJ/mol)
C#CN1CCC(C)C1 + chlorine (ClCl) = C#CN1CC(C)C(Cl)C1 + hydrogen chloride (Cl),chlorination of a saturated carbon,-126.3,-123.8
CC(C)c1cccc(OCC=O)c1 + hydrogen ([H][H]) = CC(C)c1cccc(OCCO)c1,hydrogenation of the C=O bond,-86.0,-49.9
N#CC(=O)COC(F)(F)F + water (O) = N#CC(O)(O)COC(F)(F)F,hydration of the carbonyl group,-41.8,7.3
C#CCCC(=O)ON=CC1CC1 + hydrogen ([H][H]) = C#CCCC(=O)ONCC1CC1,hydrogenation of the C=N bond,-73.6,-36.8
CC(C)(Br)CCl + methane (C) = CC(C)Br + chloroethane (CCCl),exchange of groups with methane,21.8,11.2
C#CC1CCN(S(C)(=O)=O)CC1 + methane (C) = acetylene (C#C) + CC1CCN(S(C)(=O)=O)CC1,exchange of groups with methane,26.3,25.9
CSc1ccc2ccc(Cl)nc2c1 + chlorine (ClCl) = CSc1ccc2ccc(Cl)nc2c1Cl + hydrogen chloride (Cl),chlorination of the aromatic ring,-100.0,-98.2
NC1=CC2C=CCC1C2 + chlorine (ClCl) = NC1=CC2(Cl)C=CCC1C2 + hydrogen chloride (Cl),chlorination of a saturated carbon,-134.4,-132.4
CCN1CCCCC1=O + methane (C) = ethane (CC) + CN1CCCCC1=O,exchange of groups with methane,18.6,13.2
CC#Cc1cccc(C)c1 + hydrogen ([H][H]) = CC=Cc1cccc(C)c1,hydrogenation of the C#C bond to C=C,-162.1,-122.1
CC(=O)NC(C)CCN + water (O) = acetic acid (CC(=O)O) + CC(N)CCN,hydrolysis of the C(=O)-N bond,32.1,25.7
NC(=O)COCC1CCC1 + methane (C) = methylcyclobutane (CC1CCC1) + COCC(N)=O,exchange of groups with methane,23.7,14.0